**Conformers of CCc1cc(CF)[nH]n1 (computed, isolated molecules, atoms numbered as in the SMILES, hydrogens last, ±0.4 kJ/mol)**

conformer: shape | energy above the lowest (kJ/mol)
- 1: C1-C2-C3-C4 88°; C4-C5-C6-F7 179° | 0.0
- 2: C1-C2-C3-C4 66°; C4-C5-C6-F7 6° | 7.0